Conformers of C(=C/[C@H]1NCC[C@H]2CC[C@H]2N1)/c1ccno1, computed (isolated molecules, atoms numbered as in the SMILES, hydrogens last, from a machine-learned potential, ±0.4 kJ/mol):

{"conformer": "1", "shape": "C1-C2-C3-N4 155°; C2-C1-C12-C13 -173°", "relative_energy_kj_per_mol": 0.0}
{"conformer": "2", "shape": "C1-C2-C3-N4 87°; C2-C1-C12-C13 -26°", "relative_energy_kj_per_mol": 2.9}
{"conformer": "3", "shape": "C1-C2-C3-N4 146°; C2-C1-C12-C13 19°", "relative_energy_kj_per_mol": 4.8}
{"conformer": "4", "shape": "C1-C2-C3-N4 153°; C2-C1-C12-C13 -170°", "relative_energy_kj_per_mol": 9.5}